# Computed reaction enthalpies from bond strengths (gas phase, 298.15 K, bond dissociation enthalpies in kJ/mol, from a machine-learned potential, ±2 kJ/mol)

C#CC1CCC(C)C1 + ClCl (chlorine) → CC1CCC(Cl)C1 + C#CCl (chloroacetylene)
Broken: C-C in C#CC1CCC(C)C1 508, Cl-Cl in ClCl (chlorine) 242
Formed: C-Cl in CC1CCC(Cl)C1 347, C-Cl in C#CCl (chloroacetylene) 459
ΔH = 750 - 806 = -56 kJ/mol